# Isomers, computed (gas phase, 298.15 K, ±0.2 kcal/mol)

## C7H14N2O

| isomer | ΔH relative to the lowest isomer listed (kcal/mol) |
| --- | --- |
| NC[C@H]1CNCC[C@@H]1C=O | 0.0 |
| NC[C@H]1CNCC[C@H]1C=O | 0.6 |

## C14H22N4O3S

| isomer | ΔH relative to the lowest isomer listed (kcal/mol) |
| --- | --- |
| CC(C)(CNC(=O)c1c[nH]c(CN)c1)[C@H]1CCS[C@@H]1[N+](=O)[O-] | 0.0 |
| CC(C)(CNC(=O)c1c[nH]c(CN)c1)[C@H]1CCS[C@H]1[N+](=O)[O-] | 3.1 |

## C11H17ClFN2P

| isomer | ΔH relative to the lowest isomer listed (kcal/mol) |
| --- | --- |
| CP(C)[C@]1(N)Cc2c[nH]cc2[C@H](F)[C@H](Cl)C1 | 0.0 |
| CP(C)[C@]1(N)Cc2c[nH]cc2[C@@H](F)[C@@H](Cl)C1 | 0.2 |
| CP(C)[C@]1(N)Cc2c[nH]cc2[C@H](F)[C@@H](Cl)C1 | 1.2 |
| CP(C)[C@]1(N)Cc2c[nH]cc2[C@@H](F)[C@H](Cl)C1 | 1.4 |

## C11H18BrNO2S

| isomer | ΔH relative to the lowest isomer listed (kcal/mol) |
| --- | --- |
| O[C@H]1CCCOC[C@H](/N=C/[C@H]2C[C@@H](Br)S2)C1 | 0.0 |
| O[C@H]1CCCOC[C@H](/N=C\[C@@H]2C[C@H](Br)S2)C1 | 0.9 |
| O[C@H]1CCCOC[C@H](/N=C\[C@@H]2C[C@@H](Br)S2)C1 | 2.3 |
| O[C@H]1CCCOC[C@H](/N=C\[C@H]2C[C@H](Br)S2)C1 | 3.3 |

## C8H12O2

| isomer | ΔH relative to the lowest isomer listed (kcal/mol) |
| --- | --- |
| CC#C/C=C\[C@H](O)COC | 0.0 |
| CC#C/C=C/[C@H](O)COC | 0.2 |

## C15H14ClN5OS

| isomer | ΔH relative to the lowest isomer listed (kcal/mol) |
| --- | --- |
| CCc1ncc(Cl)c2cnnc(/N=C/c3nc(CCO)cs3)c12 | 0.0 |
| CCc1ncc(Cl)c2cnnc(/N=C\c3nc(CCO)cs3)c12 | 4.3 |

## C8H11NO2S

| isomer | ΔH relative to the lowest isomer listed (kcal/mol) |
| --- | --- |
| C[S@](=O)[C@@H]1C=C[C@H](C(N)=O)C=C1 | 0.0 |
| C[S@](=O)[C@@H]1C=C[C@@H](C(N)=O)C=C1 | 4.0 |

## C9H15FO

| isomer | ΔH relative to the lowest isomer listed (kcal/mol) |
| --- | --- |
| C=C[C@H](CCO)C[C@H](F)C=C | 0.0 |
| C=C[C@H](CCO)C[C@@H](F)C=C | 0.4 |